## Reaction thermochemistry, computed (gas phase, 298.15 K, ±3 kJ/mol)

reaction,type,ΔH (kJ/mol),Gibbs energy of reaction (kJ/mol)
C#Cc1ccnc(C=C)n1 + O (water) = C#Cc1ccnc(CCO)n1,addition of water to the C=C bond,-38.6,9.3
C#Cc1ccnc(C=C)n1 + Br (hydrogen bromide) = C#Cc1ccnc(C(C)Br)n1,addition of hydrogen bromide to the C=C bond,-65.0,-20.0
C=CC1CCCC(O)N1 + Cl (hydrogen chloride) = CC(Cl)C1CCCC(O)N1,addition of hydrogen chloride to the C=C bond,-75.7,-29.6
C=CC1CCCC(O)N1 + Br (hydrogen bromide) = CC(Br)C1CCCC(O)N1,addition of hydrogen bromide to the C=C bond,-83.3,-37.1
O=[N+]([O-])c1cc2ccc(Cl)cc2o1 + ClCl (chlorine) = O=[N+]([O-])c1cc2c(Cl)cc(Cl)cc2o1 + Cl (hydrogen chloride),chlorination of the aromatic ring,-117.0,-115.0
O=[N+]([O-])c1cc2ccc(Cl)cc2o1 + 3 [H][H] (hydrogen) = Nc1cc2ccc(Cl)cc2o1 + 2 O (water),reduction of the nitro group with hydrogen,-493.3,-479.9